## (BeS)3 clusters (±0.5 kcal/mol), calculated

| isomer | shape | neighbours per atom | relative energy (kcal/mol) |
| --- | --- | --- | --- |
| A | flat | 2.0 | 0 |
| B | long | 2.0 | 87 |
| C | flat | 1.7 | 88 |
| D | long | 2.3 | 90 |
| E | long | 1.7 | 100 |
| F | flat | 1.7 | 100 |
| G | flattened | 2.3 | 111 |

Isomer A (Å):
atom,x,y,z
Be,-0.208,0.869,1.613
Be,1.131,-0.711,0.329
S,0.120,-1.379,-1.127
S,-1.928,1.039,0.838
S,1.573,0.283,1.878
Be,-1.157,-0.215,-0.352

Neighbours:
Be: 3 with 2 S
S: 3 with 2 Be

Isomer B (Å):
S 0.229 2.157 1.415
Be 1.646 0.981 0.879
S 2.890 -0.279 -1.773
Be -0.189 1.217 -0.151
S 2.847 -0.456 0.355
Be 1.120 -0.020 -1.151

Neighbours:
Be: 2 with 2 S, 1 with 1 S
S: 1 with 2 Be, 1 with 1 Be and 1 S, 1 with 2 Be and 1 S

Isomer C (Å):
6
Be3S3
S      -0.904      0.420      1.920
Be     -0.960      0.732     -1.926
S      -2.179     -1.031      0.993
Be     -0.679      0.878      0.115
S      -2.029     -0.495     -2.825
Be     -2.085     -0.739     -0.914

Neighbours:
Be: 2 with 1 S, 1 with 2 S
S: 2 with 1 Be and 1 S, 1 with 2 Be

* * *

## (CaS)2 clusters (±0.5 kcal/mol)

| isomer | shape | neighbours per atom | relative energy (kcal/mol) |
| --- | --- | --- | --- |
| A | flat | 2.0 | 0 |
| B | compact | 2.5 | 53 |
| C | flat | 1.5 | 64 |
| D | flat | 2.0 | 94 |

Isomer A (Å):
4
Ca2S2
Ca      2.330      0.205      3.728
S      -0.058      0.132      2.898
Ca      0.899     -1.847      1.648
S       3.287     -1.772      2.476

Neighbours:
Ca: 2 with 2 S
S: 2 with 2 Ca

Isomer B (Å):
Ca -0.418 2.251 -1.232
S 0.866 0.164 -2.269
Ca 1.035 -0.311 0.344
S -1.004 -0.342 -1.367

Neighbours:
Ca: 2 with 2 S
S: 2 with 2 Ca and 1 S

Isomer C (Å):
atom,x,y,z
S,-1.027,-0.906,-3.668
S,1.302,1.243,0.335
Ca,-3.112,-2.202,-4.140
Ca,0.273,0.243,-1.860

Neighbours:
Ca: 1 with 1 S, 1 with 2 S
S: 1 with 2 Ca, 1 with 1 Ca

* * *

## (LiCl)8 clusters (±0.5 kcal/mol)

| isomer | shape | neighbours per atom | relative energy (kcal/mol) |
| --- | --- | --- | --- |
| A | long | 3.5 | 0 |
| B | compact | 3.2 | 1 |
| C | compact | 3.0 | 1 |
| D | compact | 3.0 | 6 |
| E | compact | 3.0 | 9 |

Isomer A (Å):
Li -0.964 -0.300 0.540
Cl -1.039 0.286 2.759
Li 2.440 2.259 3.876
Cl -0.109 1.914 7.020
Cl -0.508 1.697 -0.471
Li 1.300 -0.421 2.491
Cl 1.865 0.028 4.727
Li 0.884 3.694 5.989
Cl 1.003 -1.450 0.405
Li 0.011 2.257 1.747
Cl 2.377 1.605 1.620
Li 2.046 1.246 6.663
Li 1.521 0.663 -0.291
Cl 0.263 3.388 3.797
Li -0.290 1.213 4.788
Cl 3.100 3.142 5.945

Neighbours:
Cl: 4 with 4 Li, 4 with 3 Li
Li: 4 with 3 Cl, 4 with 4 Cl

Isomer B (Å):
Cl (-2.81, -2.77, -0.72); Cl (-1.37, -0.36, 1.55); Li (1.85, 0.32, -1.53); Li (0.75, -1.25, 0.82); Cl (-2.45, 1.61, -1.27); Li (-1.89, -2.60, 1.35); Li (1.67, 2.43, 0.34); Li (-0.60, -3.30, -0.99); Cl (2.43, 0.31, 0.68); Cl (-0.29, 3.43, 0.93); Cl (0.25, -1.28, -1.72); Cl (1.52, 2.51, -1.99); Li (-1.93, -0.61, -0.95); Li (-0.61, 2.96, -1.34); Li (-1.83, 1.78, 0.93); Cl (0.19, -3.51, 1.13)

Neighbours:
Cl: 6 with 3 Li, 2 with 4 Li
Li: 6 with 3 Cl, 2 with 4 Cl

Isomer C (Å):
Li 1.943 -0.476 0.091
Cl 0.627 1.279 -0.454
Li -0.339 3.106 0.522
Cl -2.547 2.757 -0.020
Li -1.638 0.736 -0.665
Cl -2.224 -1.400 -1.181
Li -0.519 -2.904 -0.949
Cl 1.718 -2.536 -0.824
Cl 1.808 -0.899 2.343
Li 0.141 0.642 2.546
Cl -0.296 2.903 2.780
Li -2.376 2.140 2.160
Cl -2.066 -0.112 2.342
Li -2.313 -1.944 1.050
Cl -0.952 -3.750 1.177
Li 1.129 -2.870 1.407

Neighbours:
Cl: 8 with 3 Li
Li: 8 with 3 Cl

* * *

## (LiH)6 clusters (machine-learned potential, ±0.5 kcal/mol)

| isomer | shape | neighbours per atom | relative energy (kcal/mol) |
| --- | --- | --- | --- |
| A | compact | 3.0 | 0 |
| B | compact | 2.7 | 1 |
| C | long | 2.7 | 16 |
| D | compact | 2.7 | 18 |
| E | compact | 2.5 | 19 |
| F | compact | 2.5 | 22 |

Isomer A (Å):
Li (-1.20, 0.26, 1.65); H (0.51, 1.59, -1.24); Li (0.22, 2.54, 0.35); H (-1.01, -0.84, 0.14); Li (0.56, -1.30, 0.85); Li (1.99, 0.99, -0.45); Li (-0.96, 0.68, -0.79); H (-1.35, 1.77, 0.70); H (2.13, -0.52, 0.50); H (1.80, 2.10, 1.07); Li (1.75, 0.57, 1.99); H (0.28, -0.34, 2.45)

Neighbours:
H: 6 with 3 Li
Li: 6 with 3 H

Isomer B (Å):
12
H6Li6
Li      0.734     -0.019     -1.951
Li      1.312     -0.792      1.472
H      -0.318     -1.566      1.658
Li     -0.637     -1.199     -0.139
Li     -0.848      0.127      2.043
Li      0.523      1.306      0.231
H       0.207      1.675     -1.567
H       1.228     -0.494     -0.295
Li     -1.427      0.901     -1.379
H      -1.341      0.601      0.386
H       0.811      0.864      2.016
H      -0.923     -0.757     -1.925

Neighbours:
H: 4 with 3 Li, 2 with 2 Li
Li: 4 with 3 H, 2 with 2 H

Isomer C (Å):
atom,x,y,z
Li,-2.053,-3.345,-0.121
H,-1.042,0.507,-0.325
Li,1.077,1.192,2.111
H,-1.082,-2.217,0.735
H,0.485,2.361,0.856
H,-2.718,-2.409,-1.373
Li,-1.798,-1.054,-0.680
Li,-0.125,-0.937,1.466
Li,-1.134,1.579,1.154
H,1.468,-0.138,0.929
H,-0.574,0.532,2.514
Li,0.727,0.966,-0.292

Neighbours:
H: 4 with 3 Li, 2 with 2 Li
Li: 4 with 3 H, 2 with 2 H

* * *

## AlH3 clusters by size (errors not measured)

units	shape	neighbours per atom	binding energy per unit, from single units (eV)
2	compact	2.0	0.83
3	long	2.2	0.91

* * *

## NaOH clusters by size (errors not measured)

| units | shape | neighbours per atom | binding energy per unit, from single units (kJ/mol) |
| --- | --- | --- | --- |
| 2 | flat | 2.0 | 125 |
| 3 | flat | 2.0 | 146 |
| 4 | round | 2.7 | 181 |
| 5 | compact | 2.7 | 180 |